# Calculated enthalpies of isomers of C14H14N2O2 (isolated molecules, 298.15 K, ±0.8 kcal/mol)

| isomer | ΔH relative to the lowest isomer listed (kcal/mol) |
| --- | --- |
| O=C(Cc1ccnc(CCO)n1)c1ccccc1 | 0.0 |
| C(=N\c1cccc2cccnc12)/[C@@H]1CCOCO1 | 23.1 |